Weakest bonds of unstable molecules, calculated (isolated molecules, 298.15 K, from a machine-learned potential, ±0.5 kcal/mol)

{"molecule": "CC(=O)NC=CC(=O)OO", "weakest_bond": "O-O", "bond_dissociation_enthalpy_kcal_per_mol": 47.3}
{"molecule": "CC(=O)OOCCC#N", "weakest_bond": "O-O", "bond_dissociation_enthalpy_kcal_per_mol": 37.4}
{"molecule": "N#CCC=CCC(=O)OO", "weakest_bond": "O-O", "bond_dissociation_enthalpy_kcal_per_mol": 46.0}